# Proton affinities of CC(=O)CCCC(Br)c1ccco1 (calculated, isolated molecules, 298.15 K, ±0.02 eV)

{"ion_formed": "CC(=[OH+])CCCC(Br)c1ccco1", "atom": "O", "proton_affinity_ev": 8.982}